Computed positions (bohr), relaxed molecules. Atoms in no particular order

25
C11H8N2O4
C 1.527 -0.807 2.551
C 1.838 -3.250 3.431
H 1.685 0.754 3.862
O -3.235 7.773 -1.149
H -0.895 4.704 2.254
H 1.781 2.829 -4.833
C 1.968 -7.815 2.641
C 1.006 -0.337 0.004
C 1.638 -5.275 1.750
H -1.265 1.457 -4.374
O -4.280 1.883 3.083
H 2.451 3.382 -0.425
C 0.806 -2.372 -1.653
C -2.048 5.897 -1.514
C -1.386 3.870 0.450
C 0.706 2.360 -0.857
H 2.234 -3.603 5.401
C 1.122 -4.833 -0.793
N 2.239 -9.866 3.353
N -3.664 2.265 0.902
O -4.693 1.393 -0.975
C 0.107 2.803 -3.648
O -1.009 5.272 -3.751
H 0.403 -2.073 -3.630
H 0.968 -6.407 -2.082

Bonds of each atom but hydrogen, with their lengths:
C1: C2 2.615, H3 2.045, C8 2.642
C2: C1 2.615, C9 2.639, H17 2.040
O4: C14 2.250
C7: C9 2.712, N19 2.188
C8: C1 2.642, C13 2.632, C16 2.847
C9: C2 2.639, C7 2.712, C18 2.632
O11: N20 2.298
C13: C8 2.632, C18 2.626, H24 2.040
C14: O4 2.250, C15 2.899, O23 2.544
C15: H5 2.047, C14 2.899, C16 2.892, N20 2.823
C16: C8 2.847, H12 2.068, C15 2.892, C22 2.889
C18: C9 2.632, C13 2.626, H25 2.040
N19: C7 2.188
N20: O11 2.298, C15 2.823, O21 2.311
O21: N20 2.311
C22: H6 2.051, H10 2.055, C16 2.889, O23 2.711
O23: C14 2.544, C22 2.711

Double bonds: O4=C14, O11=N20
Triple bond: C7#N19
Aromatic bonds: C1:C2, C1:C8, C2:C9, C8:C13, C9:C18, C13:C18

SMILES: N#Cc1ccc([C@H]2COC(=O)[C@H]2[N+](=O)[O-])cc1

Atoms in the order of the SMILES: N19, C7, C9, C18, C13, C8, C16, C22, O23, C14, O4, C15, N20, O11, O21, C1, C2

---

27
C14H11ClO
C -3.177 -2.448 2.400
C -3.556 0.160 2.279
H -4.628 -7.665 2.119
C -1.095 -3.497 1.171
H 2.164 -2.810 -1.128
C 6.304 3.303 -2.881
C -1.883 1.684 0.964
H -0.773 -5.512 1.221
H -2.171 3.706 0.928
H 2.172 7.477 -5.438
O -6.819 -3.038 4.891
C 4.602 1.776 -1.593
C 2.009 2.272 -1.653
C 0.580 -1.967 -0.148
H -6.083 -7.660 5.146
Cl 7.514 7.263 -5.857
C 1.158 4.346 -3.047
C 5.404 5.349 -4.252
H -5.166 0.955 3.252
H -2.761 -7.242 4.836
H -0.844 4.740 -3.153
C 0.215 0.644 -0.266
C 2.838 5.886 -4.346
C -5.023 -4.016 3.851
H 5.305 0.208 -0.487
C -4.598 -6.830 4.001
H 8.308 2.924 -2.813

Bonds of each atom but hydrogen, with their lengths:
C1: C2 2.638, C4 2.635, C24 2.823
C2: C1 2.638, C7 2.617, H19 2.042
C4: C1 2.635, H8 2.041, C14 2.624
C6: C12 2.624, C18 2.622, H27 2.041
C7: C2 2.617, H9 2.043, C22 2.645
O11: C24 2.294
C12: C6 2.624, C13 2.641, H25 2.044
C13: C12 2.641, C17 2.640, C22 2.792
C14: C4 2.624, H5 2.045, C22 2.639
Cl16: C18 3.270
C17: C13 2.640, H21 2.043, C23 2.623
C18: C6 2.622, Cl16 3.270, C23 2.623
C22: C7 2.645, C13 2.792, C14 2.639
C23: H10 2.041, C17 2.623, C18 2.623
C24: C1 2.823, O11 2.294, C26 2.850
C26: H3 2.059, H15 2.051, H20 2.059, C24 2.850

Double bond: O11=C24
Aromatic bonds: C1:C2, C1:C4, C2:C7, C4:C14, C6:C12, C6:C18, C7:C22, C12:C13, C13:C17, C14:C22, C17:C23, C18:C23

SMILES: CC(=O)c1ccc(-c2ccc(Cl)cc2)cc1

Atoms in the order of the SMILES: C26, C24, O11, C1, C2, C7, C22, C13, C17, C23, C18, Cl16, C6, C12, C14, C4